## Bonds broken and formed (computed, gas phase, 298.15 K, bond dissociation enthalpies in kJ/mol, ±2 kJ/mol)

C=CC(N)C(=O)NCS + [H][H] -> C=CC(N)C=O + NCS: ΔH 52 kJ/mol
  broken: C-N in C=CC(N)C(=O)NCS 411, H-H in [H][H] 435
  formed: C-H in C=CC(N)C=O 373, N-H in NCS 421